Enthalpies of homolysis (calculated, gas phase, 298.15 K, ±2 kJ/mol):

**N#CC1(NO)CCC1**

bond: radicals formed, enthalpy of homolysis (kJ/mol)
- C-N: N#C[C]1CCC1 + [NH]O, 263
- N-O: N#CC1([NH])CCC1 + [OH], 265
- O-H: N#CC1(N[O])CCC1 + [H], 327
- N-H: N#CC1([N]O)CCC1 + [H], 347
- C-H: N#CC1(NO)C[CH]C1 + [H], 421
- C-H: N#CC1(NO)[CH]CC1 + [H], 425
- C-C: [C]#N + ON[C]1CCC1, 484

**N#CC1(OC(F)(F)F)CCCCCC1CNc1ccsc1**

- C-N: [CH2]C1CCCCCC1(C#N)OC(F)(F)F + [NH]c1ccsc1, 300
- C-C: N#CC1(OC(F)(F)F)[CH]CCCCC1 + [CH2]Nc1ccsc1, 329
- C-O: N#C[C]1CCCCCC1CNc1ccsc1 + [O]C(F)(F)F, 339
- N-H: N#CC1(OC(F)(F)F)CCCCCC1C[N]c1ccsc1 + [H], 357
- C-H: N#CC1(OC(F)(F)F)CCCCCC1[CH]Nc1ccsc1 + [H], 383
- C-H: N#CC1(OC(F)(F)F)CCCCC[C]1CNc1ccsc1 + [H], 393
- C-H: N#CC1(OC(F)(F)F)CCC[CH]CC1CNc1ccsc1 + [H], 400
- C-H: N#CC1(OC(F)(F)F)CC[CH]CCC1CNc1ccsc1 + [H], 402
- C-H: N#CC1(OC(F)(F)F)C[CH]CCCC1CNc1ccsc1 + [H], 404
- C-O: N#CC1([O])CCCCCC1CNc1ccsc1 + F[C](F)F, 405
- C-H: N#CC1(OC(F)(F)F)CCCC[CH]C1CNc1ccsc1 + [H], 405
- C-H: N#CC1(OC(F)(F)F)[CH]CCCCC1CNc1ccsc1 + [H], 410
- C-N: N#CC1(OC(F)(F)F)CCCCCC1C[NH] + [c]1ccsc1, 423
- C-C: [C]#N + FC(F)(F)O[C]1CCCCCC1CNc1ccsc1, 465
- C-H: N#CC1(OC(F)(F)F)CCCCCC1CNc1[c]csc1 + [H], 482
- C-H: N#CC1(OC(F)(F)F)CCCCCC1CNc1c[c]sc1 + [H], 493
- C-H: N#CC1(OC(F)(F)F)CCCCCC1CNc1[c]scc1 + [H], 496
- C-F: N#CC1(O[C](F)F)CCCCCC1CNc1ccsc1 + [F], 532

**N#CC1(S)CC(F)(CCO)C(OC(F)(F)F)(C(F)(F)F)C1**

- C-S: N#C[C]1CC(F)(CCO)C(OC(F)(F)F)(C(F)(F)F)C1 + [SH], 246
- C-C: N#CC1(S)C[C](OC(F)(F)F)C(F)(CCO)C1 + F[C](F)F, 363
- C-O: N#CC1(S)C[C](C(F)(F)F)C(F)(CCO)C1 + [O]C(F)(F)F, 365
- C-C: [CH2]C1(F)CC(S)(C#N)CC1(OC(F)(F)F)C(F)(F)F + [CH2]O, 370
- S-H: N#CC1([S])CC(F)(CCO)C(OC(F)(F)F)(C(F)(F)F)C1 + [H], 371
- C-C: N#CC1(S)C[C](F)C(OC(F)(F)F)(C(F)(F)F)C1 + [CH2]CO, 378
- C-O: [CH2]CC1(F)CC(S)(C#N)CC1(OC(F)(F)F)C(F)(F)F + [OH], 397
- C-H: N#CC1(S)CC(F)(C[CH]O)C(OC(F)(F)F)(C(F)(F)F)C1 + [H], 399
- C-H: N#CC1(S)[CH]C(OC(F)(F)F)(C(F)(F)F)C(F)(CCO)C1 + [H], 403
- C-O: N#CC1(S)CC(F)(CCO)C([O])(C(F)(F)F)C1 + F[C](F)F, 407
- C-H: N#CC1(S)[CH]C(F)(CCO)C(OC(F)(F)F)(C(F)(F)F)C1 + [H], 413
- C-H: N#CC1(S)CC(F)([CH]CO)C(OC(F)(F)F)(C(F)(F)F)C1 + [H], 426
- O-H: N#CC1(S)CC(F)(CC[O])C(OC(F)(F)F)(C(F)(F)F)C1 + [H], 442
- C-C: [C]#N + OCCC1(F)C[C](S)CC1(OC(F)(F)F)C(F)(F)F, 447
- C-F: N#CC1(S)C[C](CCO)C(OC(F)(F)F)(C(F)(F)F)C1 + [F], 449
- C-F: N#CC1(S)CC(F)(CCO)C(OC(F)(F)F)([C](F)F)C1 + [F], 517
- C-F: N#CC1(S)CC(F)(CCO)C(O[C](F)F)(C(F)(F)F)C1 + [F], 527

**N#CC12CCCC1(O)NCC2**

- C-H: N#CC12C[CH]NC1(O)CCC2 + [H], 386
- C-O: N#CC12CCC[C]1NCC2 + [OH], 403
- N-H: N#CC12CCCC1(O)[N]CC2 + [H], 409
- C-H: N#CC12C[CH]CC1(O)NCC2 + [H], 412
- C-H: N#CC12[CH]CCC1(O)NCC2 + [H], 412
- C-H: N#CC12[CH]CNC1(O)CCC2 + [H], 416
- C-H: N#CC12CC[CH]C1(O)NCC2 + [H], 417
- O-H: N#CC12CCCC1([O])NCC2 + [H], 442
- C-C: [C]#N + OC12CCC[C]1CCN2, 504

**N#CC1C(N)C1CCO**

- C-C: [CH2]C1C(N)C1C#N + [CH2]O, 356
- C-H: N#CC1C(N)C1C[CH]O + [H], 391
- C-O: [CH2]CC1C(N)C1C#N + [OH], 399
- C-N: N#CC1[CH]C1CCO + [NH2], 405
- C-H: N#CC1C(N)C1[CH]CO + [H], 409
- N-H: N#CC1C([NH])C1CCO + [H], 414
- C-H: N#CC1[C](N)C1CCO + [H], 415
- C-C: N#CC1[CH]C1N + [CH2]CO, 421
- C-H: N#C[C]1C(N)C1CCO + [H], 441
- O-H: N#CC1C(N)C1CC[O] + [H], 441
- C-H: N#CC1[C](CCO)C1N + [H], 445
- C-C: [C]#N + NC1[CH]C1CCO, 547